Relaxed molecules, calculated positions (Å). Atoms in the order of the SMILES, hydrogens last

CC[C@@H]1C(=O)NC(=O)[C@H]1O

atom x y z
C1 0.743 -0.899 2.153
C2 -0.520 -0.644 1.343
C3 -0.291 0.375 0.239
C4 -1.570 0.730 -0.506
O5 -2.663 0.920 -0.045
N6 -1.257 0.824 -1.860
C7 0.057 0.526 -2.142
O8 0.628 0.683 -3.192
C9 0.671 -0.041 -0.869
O10 1.974 0.441 -0.675
H11 1.558 -1.245 1.518
H12 1.076 0.014 2.644
H13 0.565 -1.651 2.919
H14 -1.323 -0.282 1.983
H15 -0.874 -1.575 0.892
H16 0.085 1.310 0.665
H17 -1.913 1.157 -2.549
H18 0.665 -1.134 -0.973
H19 2.389 0.489 -1.542

Bonds of each atom but hydrogen, with their lengths:
C1: C2 1.522, H11 1.090, H12 1.089, H13 1.088
C2: C1 1.522, C3 1.520, H14 1.089, H15 1.093
C3: C2 1.520, C4 1.522, C9 1.525, H16 1.094
C4: C3 1.522, O5 1.201, N6 1.393
O5: C4 1.201
N6: C4 1.393, C7 1.377, H17 1.008
C7: N6 1.377, O8 1.205, C9 1.523
O8: C7 1.205
C9: C3 1.525, C7 1.523, O10 1.403, H18 1.098
O10: C9 1.403, H19 0.962

CC#Cc1ccc(-c2cccs2)[nH]1

atom x y z
C1 3.456 3.329 1.894
C2 2.263 2.622 1.443
C3 1.265 2.048 1.073
C4 0.104 1.367 0.638
C5 -1.229 1.731 0.671
C6 -1.972 0.670 0.107
C7 -1.082 -0.322 -0.259
C8 -1.302 -1.612 -0.876
C9 -0.384 -2.572 -1.224
C10 -0.976 -3.718 -1.817
C11 -2.333 -3.613 -1.912
S12 -2.898 -2.123 -1.281
N13 0.172 0.117 0.071
H14 4.117 2.660 2.443
H15 4.010 3.739 1.050
H16 3.183 4.150 2.553
H17 -1.607 2.659 1.059
H18 -3.041 0.627 -0.020
H19 0.679 -2.468 -1.063
H20 -0.421 -4.577 -2.157
H21 -3.031 -4.326 -2.316
H22 1.027 -0.387 -0.077

Bonds of each atom but hydrogen, with their lengths:
C1: C2 1.458, H14 1.089, H15 1.090, H16 1.088
C2: C1 1.458, C3 1.209
C3: C2 1.209, C4 1.415
C4: C3 1.415, C5 1.382, N13 1.374
C5: C4 1.382, C6 1.413, H17 1.075
C6: C5 1.413, C7 1.382, H18 1.077
C7: C6 1.382, C8 1.447, N13 1.369
C8: C7 1.447, C9 1.373, S12 1.724
C9: C8 1.373, C10 1.420, H19 1.080
C10: C9 1.420, C11 1.364, H20 1.078
C11: C10 1.364, S12 1.714, H21 1.076
S12: C8 1.724, C11 1.714
N13: C4 1.374, C7 1.369, H22 1.003

OB(O)/C(=C/Oc1ccccc1)C1CC1

atom x y z
O1 2.701 2.557 2.145
B2 2.413 1.494 1.335
O3 3.443 0.895 0.668
C4 0.961 0.962 1.166
C5 0.771 -0.105 0.377
O6 -0.444 -0.705 0.259
C7 -0.648 -1.536 -0.817
C8 -0.054 -1.322 -2.055
C9 -0.346 -2.191 -3.104
C10 -1.227 -3.249 -2.922
C11 -1.825 -3.440 -1.679
C12 -1.537 -2.587 -0.624
C13 -0.173 1.585 1.910
C14 -1.398 2.048 1.182
C15 -0.454 3.066 1.759
H16 1.906 2.920 2.540
H17 4.278 1.322 0.860
H18 1.582 -0.573 -0.167
H19 0.610 -0.483 -2.206
H20 0.115 -2.029 -4.068
H21 -1.451 -3.916 -3.741
H22 -2.514 -4.258 -1.529
H23 -1.985 -2.720 0.351
H24 -0.350 1.185 2.902
H25 -1.400 1.926 0.109
H26 -2.356 1.914 1.659
H27 0.157 3.620 1.060
H28 -0.775 3.619 2.629

Bonds of each atom but hydrogen, with their lengths:
O1: B2 1.367, H16 0.959
B2: O1 1.367, O3 1.365, C4 1.556
O3: B2 1.365, H17 0.957
C4: B2 1.556, C5 1.341, C13 1.493
C5: C4 1.341, O6 1.360, H18 1.083
O6: C5 1.360, C7 1.375
C7: O6 1.375, C8 1.390, C12 1.390
C8: C7 1.390, C9 1.393, H19 1.081
C9: C8 1.393, C10 1.389, H20 1.081
C10: C9 1.389, C11 1.393, H21 1.080
C11: C10 1.393, C12 1.387, H22 1.080
C12: C7 1.390, C11 1.387, H23 1.081
C13: C4 1.493, C14 1.498, C15 1.515, H24 1.084
C14: C13 1.498, C15 1.503, H25 1.080, H26 1.079
C15: C13 1.515, C14 1.503, H27 1.081, H28 1.080